# Isomers of C14H16N4OS3, computed (isolated molecules, 298.15 K, machine-learned potential, ±1.3 kJ/mol)

isomer: enthalpy above the lowest of these (kJ/mol)
O=C(Nc1ccsc1)[C@@H]1CC[C@@H]2SC[C@]21SCc1c[nH]nn1: 108.9
O=C(Nc1ccsc1)[C@@H]1CC[C@H]2SC[C@@]21SCc1c[nH]nn1: 86.7
O=C(Nc1ccsc1)[C@@H]1CC[C@@H]2SC[C@@]21SCc1c[nH]nn1: 1.7
O=C(Nc1ccsc1)[C@@H]1CC[C@H]2SC[C@]21SCc1c[nH]nn1: 0.0